**Calculated effects of one substituent (gas phase, 298.15 K, machine-learned potential, ±0.6 kcal/mol)**

**Hydrolysis of the C(=O)-N bond with O**

substituent,molecule,product,reaction enthalpy (kcal/mol)
tert-butyl,CN(CS(C)(=O)=O)C(=O)CC(C)(C)C,CC(C)(C)CC(=O)O + CNCS(C)(=O)=O,5.7
methyl,CCC(=O)N(C)CS(C)(=O)=O,CCC(=O)O + CNCS(C)(=O)=O,5.7
ethyl,CCCC(=O)N(C)CS(C)(=O)=O,CCCC(=O)O + CNCS(C)(=O)=O,5.9
aminomethyl,CN(CS(C)(=O)=O)C(=O)CCN,CNCS(C)(=O)=O + NCCC(=O)O,6.2
cyclopropyl,CN(CS(C)(=O)=O)C(=O)CC1CC1,CNCS(C)(=O)=O + O=C(O)CC1CC1,6.2
hydroxy,CN(CS(C)(=O)=O)C(=O)CO,CNCS(C)(=O)=O + O=C(O)CO,7.3
cyano,CN(CS(C)(=O)=O)C(=O)CC#N,CNCS(C)(=O)=O + N#CCC(=O)O,7.3
phenyl,CN(CS(C)(=O)=O)C(=O)Cc1ccccc1,CNCS(C)(=O)=O + O=C(O)Cc1ccccc1,7.5
benzyl,CN(CS(C)(=O)=O)C(=O)CCc1ccccc1,CNCS(C)(=O)=O + O=C(O)CCc1ccccc1,7.7
acetyl,CC(=O)CC(=O)N(C)CS(C)(=O)=O,CC(=O)CC(=O)O + CNCS(C)(=O)=O,7.8
methylthio,CSCC(=O)N(C)CS(C)(=O)=O,CNCS(C)(=O)=O + CSCC(=O)O,7.8
nitro,CN(CS(C)(=O)=O)C(=O)C[N+](=O)[O-],CNCS(C)(=O)=O + O=C(O)C[N+](=O)[O-],7.9

**Hydrolysis of the C(=O)-O bond with O**

substituent,molecule,product,reaction enthalpy (kcal/mol)
methylsulfinyl,CS(=O)COC(=O)CN,CS(=O)CO + NCC(=O)O,-1.9
fluoro,NCC(=O)OCF,NCC(=O)O + OCF,-0.2
nitro,NCC(=O)OC[N+](=O)[O-],NCC(=O)O + O=[N+]([O-])CO,0.1
bromo,NCC(=O)OCBr,NCC(=O)O + OCBr,0.7
formyl,NCC(=O)OCC=O,NCC(=O)O + O=CCO,0.9
carboxy,NCC(=O)OCC(=O)O,NCC(=O)O + O=C(O)CO,1.4
carbamoyl,NCC(=O)OCC(N)=O,NC(=O)CO + NCC(=O)O,1.5
trifluoromethyl,NCC(=O)OCC(F)(F)F,NCC(=O)O + OCC(F)(F)F,1.6
methylthio,CSCOC(=O)CN,CSCO + NCC(=O)O,1.8
cyano,N#CCOC(=O)CN,N#CCO + NCC(=O)O,2.2
vinyl,C=CCOC(=O)CN,C=CCO + NCC(=O)O,3.7
benzyl,NCC(=O)OCCc1ccccc1,NCC(=O)O + OCCc1ccccc1,3.7

**Oxidation of the C(=O)-H group with hydrogen peroxide with OO**

substituent,molecule,product,reaction enthalpy (kcal/mol)
4-(trifluoromethyl)phenyl,N#CCC(C=O)Cc1ccc(C(F)(F)F)cc1,N#CCC(Cc1ccc(C(F)(F)F)cc1)C(=O)O + O,-88.5
phenyl,N#CCC(C=O)Cc1ccccc1,N#CCC(Cc1ccccc1)C(=O)O + O,-88.3
trimethylsilyl,C[Si](C)(C)CC(C=O)CC#N,C[Si](C)(C)CC(CC#N)C(=O)O + O,-88.3
cyclopropyl,N#CCC(C=O)CC1CC1,N#CCC(CC1CC1)C(=O)O + O,-88.2
H,CC(C=O)CC#N,CC(CC#N)C(=O)O + O,-88.1
trifluoromethoxy,N#CCC(C=O)COC(F)(F)F,N#CCC(COC(F)(F)F)C(=O)O + O,-87.6
dihydroxyboryl,N#CCC(C=O)CB(O)O,N#CCC(CB(O)O)C(=O)O + O,-87.3